Proton affinities, calculated (gas phase, 298.15 K, machine-learned potential, ±0.02 eV)

**CN(C)c1cccc(S(=O)(=O)NCF)c1**

{"ion_formed": "C[NH+](C)c1cccc(S(=O)(=O)NCF)c1", "atom": "N", "proton_affinity_ev": 9.570}
{"ion_formed": "CN(C)c1cccc(S(=O)(=[OH+])NCF)c1", "atom": "O", "proton_affinity_ev": 8.646}

**CN(C)C1CCC(=O)N1**

{"ion_formed": "C[NH+](C)C1CCC(=O)N1", "atom": "N", "proton_affinity_ev": 9.651}
{"ion_formed": "CN(C)C1CCC(=[OH+])N1", "atom": "O", "proton_affinity_ev": 9.358}

**N#CCNc1cccc(C2CC2)c1**

{"ion_formed": "N#CC[NH2+]c1cccc(C2CC2)c1", "atom": "N", "proton_affinity_ev": 9.012}
{"ion_formed": "[NH+]#CCNc1cccc(C2CC2)c1", "atom": "N", "proton_affinity_ev": 8.295}